**Electron affinities of radicals, computed (isolated molecules, 298.15 K, ±1.9 kJ/mol)**

radical,anion,electron affinity (kJ/mol)
N[C]1CC(c2ccccc2)OC1=O,N[C-]1CC(c2ccccc2)OC1=O,126.6
C[C](N)C(=O)NCC#N,C[C-](N)C(=O)NCC#N,135.1
[NH]C1CC(c2ccccc2)OC1=O,[NH-]C1CC(c2ccccc2)OC1=O,159.3
CC(N)C(=O)N[CH]C#N,CC(N)C(=O)N[CH-]C#N,164.2
C#CC[C]1CNC1=O,C#CC[C-]1CNC1=O,171.2
[CH2]C(=O)NCS,[CH2-]C(=O)NCS,181.0
CC(=O)NC[S],CC(=O)NC[S-],244.4
C#CCC1C[N]C1=O,C#CCC1C[N-]C1=O,281.2
CC(=O)[N]CS,CC(=O)[N-]CS,291.1
[C]#CCC1CNC1=O,[C-]#CCC1CNC1=O,306.5
CC(N)C(=O)[N]CC#N,CC(N)C(=O)[N-]CC#N,345.9